Computed conformers of O=C1CC[C@@H](Cc2ccccc2)C[C@H]1O (isolated molecules, atoms numbered as in the SMILES, hydrogens last, from a machine-learned potential, ±0.4 kJ/mol)

{"conformer": "1", "shape": "C4-C5-C6-C7 -64°; C5-C6-C7-C8 -73°; C13-C14-O15-H31 125°; hydrogen bond O15-H···O1 2.02 Å", "relative_energy_kj_per_mol": 0.0}
{"conformer": "2", "shape": "C4-C5-C6-C7 -174°; C5-C6-C7-C8 75°; C13-C14-O15-H31 125°; hydrogen bond O15-H···O1 2.03 Å", "relative_energy_kj_per_mol": 0.7}
{"conformer": "3", "shape": "C4-C5-C6-C7 61°; C5-C6-C7-C8 88°; C13-C14-O15-H31 125°; hydrogen bond O15-H···O1 2.03 Å", "relative_energy_kj_per_mol": 2.9}